Isomers (calculated, gas phase, 298.15 K, ±0.013 eV)

C12H19ClN6O2S3

isomer	enthalpy above the lowest of these (eV)
C[C@@H]1C[C@H](/N=N/c2nnsn2)[C@]2(OCS)[C@@H](Cl)CN[C@@]2(CCO)S1	0.014
C[C@@H]1C[C@@H](/N=N/c2nnsn2)[C@@]2(OCS)[C@H](Cl)CN[C@]2(CCO)S1	0.000

C15H15N

isomer	enthalpy above the lowest of these (eV)
C=CC[C@@H]1C[C@@H]1/C=C\c1ccc(C#N)cc1	0.090
C=CC[C@@H]1C[C@@H]1/C=C/c1ccc(C#N)cc1	0.051
C=CC[C@@H]1C[C@H]1/C=C\c1ccc(C#N)cc1	0.033
C=CC[C@@H]1C[C@H]1/C=C/c1ccc(C#N)cc1	0.000